Conformers, computed (isolated molecules, atoms numbered as in the SMILES, hydrogens last, machine-learned potential, ±0.1 kcal/mol)

O=[N+]([O-])[C@H]1CC[C@H](c2cccs2)CC1:

conformer: shape | ΔE (kcal/mol)
- 1: O1-N2-C4-C5 -63°; C6-C7-C8-C9 118°; N2 on C4 equatorial; C8 on C7 equatorial | 0.00
- 2: O1-N2-C4-C5 -172°; C6-C7-C8-C9 16°; N2 on C4 axial; C8 on C7 axial | 1.38
- 3: O1-N2-C4-C5 -56°; C6-C7-C8-C9 118°; N2 on C4 axial; C8 on C7 axial | 3.63
- 4: O1-N2-C4-C5 -63°; C6-C7-C8-C9 -63°; N2 on C4 axial; C8 on C7 axial | 4.44
- 5: O1-N2-C4-C5 -53°; C6-C7-C8-C9 118° | 5.93

O=[N+]([O-])[C@H]1CC[C@@H](c2ccncc2)CC1:

- 1: O1-N2-C4-C5 -63°; C6-C7-C8-C9 62°; N2 on C4 axial; C8 on C7 equatorial | 0.00
- 2: O1-N2-C4-C5 114°; C6-C7-C8-C9 -119° | 4.87
- 3: O1-N2-C4-C5 -66°; C6-C7-C8-C9 64° | 4.91

O=[N+]([O-])[C@H]1CC[C@H](c2ccncc2)CC1:

- 1: O1-N2-C4-C5 -171°; C6-C7-C8-C9 7°; N2 on C4 axial; C8 on C7 axial | 0.00
- 2: O1-N2-C4-C5 117°; C6-C7-C8-C9 116°; N2 on C4 axial; C8 on C7 axial | 2.95
- 3: O1-N2-C4-C5 -19°; C6-C7-C8-C9 -63° | 3.51
- 4: O1-N2-C4-C5 -55°; C6-C7-C8-C9 125° | 3.99

O=[N+]([O-])c1ccc([C@H]2CC[C@@H]([C@@H]3CO3)CC2)cc1:

- 1: O1-N2-C4-C5 1°; C6-C7-C8-C9 115°; C10-C11-C12-C13 -95°; C7 on C8 equatorial; C12 on C11 axial | 0.00
- 2: O1-N2-C4-C5 0°; C6-C7-C8-C9 -65°; C10-C11-C12-C13 149°; C7 on C8 equatorial; C12 on C11 axial | 0.03
- 3: O1-N2-C4-C5 -177°; C6-C7-C8-C9 123°; C10-C11-C12-C13 5°; C7 on C8 equatorial; C12 on C11 axial | 1.44
- 4: O1-N2-C4-C5 -179°; C6-C7-C8-C9 127°; C10-C11-C12-C13 -92° | 4.44
- 5: O1-N2-C4-C5 -1°; C6-C7-C8-C9 137°; C10-C11-C12-C13 151° | 4.53